## Calculated geometry and vibrations of OB(O)[C@H]1CCC=C1c1ccco1, C9H11BO3 (isolated molecules, Å, at the energy minimum)

Vibrational wavenumbers, cm⁻¹: 35, 72, 84, 107, 133, 191, 259, 280, 315, 405, 424, 486, 521, 582, 596, 612, 650, 667, 698, 753, 793, 818, 836, 845, 880, 883, 899, 929, 941, 982, 1015, 1032, 1038, 1051, 1065, 1077, 1107, 1151, 1183, 1209, 1235, 1246, 1262, 1290, 1319, 1334, 1363, 1387, 1417, 1430, 1491, 1510, 1529, 1597, 1684, 3004, 3016, 3058, 3084, 3128, 3209, 3253, 3268, 3293, 3813, 3847
Zero-point energy: 121.0 kcal/mol
Entropy at 298.15 K (vibrations below 60 cm^-1 counted as 60): 444.4 J/(mol K)
Rotational constants (GHz): 1.360, 0.595, 0.458

24
OB(O)[C@H]1CCC=C1c1ccco1 C9H11BO3
H 2.4658 1.6453 2.0804
O -1.3417 -1.5732 1.5816
O 0.4607 2.4495 -2.1979
H 0.2690 0.2975 2.6502
C -1.0828 -1.9745 -0.5984
C 2.1148 1.2630 -0.0571
H 2.9888 0.6147 0.0082
C -2.0506 -2.8906 -0.0777
C -2.1624 -2.6015 1.2406
H -2.5820 -3.6579 -0.6109
H -2.7564 -3.0101 2.0366
H 2.3828 2.1394 -0.6416
C 1.6438 1.6084 1.3660
H -0.7149 -1.9141 -1.6081
C 0.2774 -0.1193 0.5453
H 1.1497 2.5847 1.3986
H -0.2161 2.8949 -2.7131
B -0.0456 1.3614 -1.5528
C 0.6549 0.5162 1.6653
H 1.3192 -0.3179 -1.3387
C 0.9414 0.4736 -0.6806
C -0.6798 -1.1956 0.4502
H -1.6641 0.3186 -1.2246
O -1.3718 1.0876 -1.7212